**Enthalpies of homolysis, computed (isolated molecules, 298.15 K, ±1.8 kJ/mol)**

C=CC1CC1C=CCl:

bond	radicals formed	enthalpy of homolysis (kJ/mol)
C-H	C=CC1C[C]1C=CCl + [H]	395.8
C-H	C=C[C]1CC1C=CCl + [H]	398.4
C-Cl	[CH]=CC1CC1C=C + [Cl]	402.5
C-H	C=[C]C1CC1C=CCl + [H]	448.2
C-H	C=CC1[CH]C1C=CCl + [H]	452.4
C-H	C=CC1CC1[C]=CCl + [H]	453.9
C-H	C=CC1CC1C=[C]Cl + [H]	459.4
C-C	[CH]=C + ClC=CC1[CH]C1	464.6
C-C	C=CC1[CH]C1 + [CH]=CCl	466.3
C-H	[CH]=CC1CC1C=CCl + [H]	466.7

CN(CO)[N+](=O)[O-]:

bond	radicals formed	enthalpy of homolysis (kJ/mol)
N-N	C[N]CO + O=[N+][O-]	204.2
C-N	C[N][N+](=O)[O-] + [CH2]O	364.5
C-N	[CH3] + O=[N+]([O-])[N]CO	371.2
C-O	[CH2]N(C)[N+](=O)[O-] + [OH]	384.2
C-H	CN([CH]O)[N+](=O)[O-] + [H]	394.7
C-H	[CH2]N(CO)[N+](=O)[O-] + [H]	394.9
O-H	CN(C[O])[N+](=O)[O-] + [H]	452.4

C#CCNC:

bond	radicals formed	enthalpy of homolysis (kJ/mol)
C-N	C#C[CH2] + C[NH]	295.8
C-H	C#C[CH]NC + [H]	339.6
C-N	C#CC[NH] + [CH3]	347.2
C-H	C#CCN[CH2] + [H]	392.6
N-H	C#CC[N]C + [H]	402.2
C-C	[C]#C + [CH2]NC	487.1
C-H	[C]#CCNC + [H]	554.1